Bond dissociation enthalpies (computed, isolated molecules, 298.15 K, ±0.02 eV)

**[N-]=[N+]=NC(=O)C1CC(Cl)CO1**

| bond | radicals formed | bond dissociation enthalpy (eV) |
| --- | --- | --- |
| C-N | [N]=[N+]=[N-] + O=[C]C1CC(Cl)CO1 | 3.365 |
| C-Cl | [N-]=[N+]=NC(=O)C1C[CH]CO1 + chlorine atom ([Cl]) | 3.561 |
| C-H | [N-]=[N+]=NC(=O)[C]1CC(Cl)CO1 + hydrogen atom ([H]) | 3.565 |
| C-C | [N-]=[N+]=N[C]=O + ClC1C[CH]OC1 | 3.584 |
| C-H | [N-]=[N+]=NC(=O)C1CC(Cl)[CH]O1 + hydrogen atom ([H]) | 3.982 |
| C-H | [N-]=[N+]=NC(=O)C1C[C](Cl)CO1 + hydrogen atom ([H]) | 4.188 |
| C-H | [N-]=[N+]=NC(=O)C1[CH]C(Cl)CO1 + hydrogen atom ([H]) | 4.231 |

**[N-]=[N+]=NC(=O)C1CCCO1**

| bond | radicals formed | bond dissociation enthalpy (eV) |
| --- | --- | --- |
| C-N | [N]=[N+]=[N-] + O=[C]C1CCCO1 | 3.365 |
| C-H | [N-]=[N+]=NC(=O)[C]1CCCO1 + hydrogen atom ([H]) | 3.562 |
| C-C | [N-]=[N+]=N[C]=O + [CH]1CCCO1 | 3.610 |
| C-H | [N-]=[N+]=NC(=O)C1CC[CH]O1 + hydrogen atom ([H]) | 4.107 |
| C-H | [N-]=[N+]=NC(=O)C1[CH]CCO1 + hydrogen atom ([H]) | 4.262 |
| C-H | [N-]=[N+]=NC(=O)C1C[CH]CO1 + hydrogen atom ([H]) | 4.266 |

**[N-]=[N+]=NC1CC(CN)CO1**

| bond | radicals formed | bond dissociation enthalpy (eV) |
| --- | --- | --- |
| C-N | [N]=[N+]=[N-] + NCC1C[CH]OC1 | 3.170 |
| C-C | [N-]=[N+]=NC1C[CH]CO1 + [CH2]N | 3.511 |
| C-N | [CH2]C1COC(N=[N+]=[N-])C1 + amino radical ([NH2]) | 3.718 |
| C-H | [N-]=[N+]=N[C]1CC(CN)CO1 + hydrogen atom ([H]) | 3.964 |
| C-H | [N-]=[N+]=NC1CC([CH]N)CO1 + hydrogen atom ([H]) | 3.976 |
| C-H | [N-]=[N+]=NC1CC(CN)[CH]O1 + hydrogen atom ([H]) | 4.137 |
| C-H | [N-]=[N+]=NC1C[C](CN)CO1 + hydrogen atom ([H]) | 4.212 |
| N-H | [N-]=[N+]=NC1CC(C[NH])CO1 + hydrogen atom ([H]) | 4.328 |
| C-H | [N-]=[N+]=NC1[CH]C(CN)CO1 + hydrogen atom ([H]) | 4.334 |

**[N-]=[N+]=NC1CC(Cc2ccccc2)CO1**

| bond | radicals formed | bond dissociation enthalpy (eV) |
| --- | --- | --- |
| C-N | [N]=[N+]=[N-] + [CH]1CC(Cc2ccccc2)CO1 | 3.158 |
| C-C | [N-]=[N+]=NC1C[CH]CO1 + benzyl radical ([CH2]c1ccccc1) | 3.304 |
| C-H | [N-]=[N+]=NC1CC([CH]c2ccccc2)CO1 + hydrogen atom ([H]) | 3.825 |
| C-H | [N-]=[N+]=N[C]1CC(Cc2ccccc2)CO1 + hydrogen atom ([H]) | 3.964 |
| C-H | [N-]=[N+]=NC1CC(Cc2ccccc2)[CH]O1 + hydrogen atom ([H]) | 4.123 |
| C-H | [N-]=[N+]=NC1C[C](Cc2ccccc2)CO1 + hydrogen atom ([H]) | 4.201 |
| C-H | [N-]=[N+]=NC1[CH]C(Cc2ccccc2)CO1 + hydrogen atom ([H]) | 4.339 |
| C-C | [CH2]C1COC(N=[N+]=[N-])C1 + phenyl radical ([c]1ccccc1) | 4.462 |
| C-H | [N-]=[N+]=NC1CC(Cc2[c]cccc2)CO1 + hydrogen atom ([H]) | 4.878 |
| C-H | [N-]=[N+]=NC1CC(Cc2c[c]ccc2)CO1 + hydrogen atom ([H]) | 4.882 |
| C-H | [N-]=[N+]=NC1CC(Cc2cc[c]cc2)CO1 + hydrogen atom ([H]) | 4.899 |